## Computed enthalpies of isomers (isolated molecules, 298.15 K)

### C3H7B2NO4 (±0.009 eV)

isomer	ΔH relative to the lowest isomer listed (eV)
OB(O)/C=C\C=N/B(O)O	0.252
OB(O)/C=C/C=N\B(O)O	0.164
OB(O)/C=C/C=N/B(O)O	0.123
OB(O)/C=C\C=N\B(O)O	0.000

### C13H10O2 (±0.03 eV)

isomer	ΔH relative to the lowest isomer listed (eV)
C#Cc1cc(-c2ccccc2)oc1CO	3.118
O=Cc1ccc(Oc2ccccc2)cc1	1.345
C=Cc1ccc2ccccc2c1C(=O)O	0.619
O=C(O)c1cccc(-c2ccccc2)c1	0.000

### C8H5N3O4 (±0.03 eV)

isomer	ΔH relative to the lowest isomer listed (eV)
N#Cc1ccc(N(C(=O)O)[N+](=O)[O-])cc1	1.600
N#CN(C(=O)O)c1ccc([N+](=O)[O-])cc1	1.167
O=C(O)c1ccc2nc([N+](=O)[O-])[nH]c2c1	0.308
O=C(O)c1nc2ccc([N+](=O)[O-])cc2[nH]1	0.066
O=C(O)c1nc(Oc2ccncc2)no1	0.000

### C10H18O2Si (±0.02 eV)

isomer	ΔH relative to the lowest isomer listed (eV)
C[Si](C)(C)[C@@H]1COC(=O)[C@H]1C1CC1	0.301
C=CC[C@@H]1C(=O)OC[C@H]1[Si](C)(C)C	0.000